## Computed torsional energies (gas phase, the rest relaxed at each angle, atoms numbered as in the SMILES, hydrogens last, ±0.004 eV)

### C#Cc1ccc(C(F)(F)F)cc1

C5-C6-C7-F8 angle (degrees): energy (eV)
- 0: 0.001
- 30: 0.000
- 60: 0.001
- 90: 0.000
- 120: 0.001
- 150: 0.000
- 180: 0.001
- 210: 0.000
- 240: 0.001
- 270: 0.000
- 300: 0.001
- 330: 0.000

### COC(=O)[C@@H]1C=CC=CC1=O

O2-C3-C5-C6 angle (degrees): energy (eV)
- 0: 0.114
- 30: 0.083
- 60: 0.016
- 90: 0.000
- 120: 0.029
- 150: 0.068
- 180: 0.069
- 210: 0.038
- 240: 0.026
- 270: 0.020
- 300: 0.034
- 330: 0.089

### COC(=O)C1C=CNC=C1

C1-O2-C3-O4 angle (degrees): energy (eV)
- 0: 0.000
- 30: 0.109
- 60: 0.352
- 90: 0.546
- 120: 0.531
- 150: 0.405
- 180: 0.384
- 210: 0.405
- 240: 0.531
- 270: 0.546
- 300: 0.352
- 330: 0.109